Distorted molecules, calculated positions (Å), displacements from the relaxed shape (Å), forces (eV/Å, ±0.009) and work on the way back, half of force times distance (eV). Atoms in the order of the SMILES, hydrogens last

# C#CC/C=C/C=N/c1ccc(N)cc1

atom x y z dx dy dz Fx Fy Fz work
C1 3.30 2.45 -3.86 -0.14 -0.12 0.06 7.52 -0.88 -0.46 0.49
C2 2.16 2.69 -3.93 -0.08 -0.01 -0.08 4.44 -1.02 0.09 0.18
C3 0.93 2.78 -3.56 0.14 -0.08 0.20 -9.97 1.63 -4.70 1.23
C4 0.15 2.09 -2.60 0.00 0.00 0.04 3.95 -4.77 4.94 -0.10
C5 0.86 1.21 -1.67 0.06 -0.11 0.08 -1.67 5.26 -4.07 0.50
C6 0.19 0.73 -0.54 0.10 0.12 0.16 -9.24 5.03 -7.04 0.72
N7 0.68 -0.10 0.08 -0.04 0.02 -0.06 5.06 -10.14 9.32 0.48
C8 -0.06 -0.97 1.03 -0.03 -0.15 -0.08 3.19 2.87 1.97 0.34
C9 0.54 -1.04 2.48 0.02 -0.07 0.10 -1.39 -0.29 -5.02 0.25
C10 -0.17 -1.76 3.37 0.00 -0.12 -0.01 3.64 1.25 5.61 0.10
C11 -1.35 -2.40 3.23 0.06 -0.17 0.12 -5.46 2.33 -2.93 0.54
N12 -2.22 -2.91 4.35 -0.10 -0.03 0.22 -8.38 11.57 -16.17 1.53
C13 -2.11 -1.99 1.91 -0.16 0.12 0.08 3.99 -2.22 -0.22 0.46
C14 -1.28 -1.41 0.67 -0.01 0.00 -0.17 0.27 -2.52 11.09 0.94
H15 4.44 2.34 -3.89 -0.05 -0.11 0.10 -2.56 0.19 -0.03 -0.05
H16 0.38 2.54 -4.74 0.04 -0.02 -0.04 0.64 0.67 2.74 0.05
H17 0.66 3.81 -3.50 0.11 -0.11 0.14 -0.43 1.21 0.05 0.09
H18 -0.89 2.23 -2.45 0.04 0.05 0.12 -0.79 0.36 -0.16 0.02
H19 1.95 1.11 -1.72 0.08 -0.09 0.07 -0.34 -0.08 -0.15 0.02
H20 -1.14 0.68 -0.66 -0.14 -0.06 0.00 3.01 1.00 0.60 0.24
H21 1.51 -0.67 2.79 0.02 -0.14 0.21 -0.29 0.34 -0.68 0.10
H22 0.38 -1.60 4.48 0.11 0.13 0.12 -1.78 -1.14 -2.68 0.33
H23 -1.75 -3.23 4.90 -0.21 0.02 0.04 11.95 -9.28 14.54 1.06
H24 -2.72 -3.46 3.75 0.05 0.11 -0.05 -2.38 -2.70 -0.36 0.20
H25 -2.94 -2.69 1.69 -0.04 -0.11 0.08 -0.12 0.87 -0.06 0.05
H26 -1.64 -1.35 -0.20 0.05 0.01 -0.05 -2.84 0.47 -6.22 -0.09

Sum of the work: 9.68 eV. Energy above the relaxed shape: 10.02 eV

# FC(F)(F)OC1=CCC[C@H]1CCl

atom x y z dx dy dz Fx Fy Fz work
F1 -2.49 -0.54 1.92 0.01 0.07 0.10 -5.21 0.07 -3.43 0.20
C2 -1.49 -1.01 2.44 -0.17 -0.05 0.10 7.17 1.23 -7.78 1.03
F3 -1.14 -2.23 2.23 0.05 0.04 0.06 -1.62 -2.64 0.57 0.08
F4 -1.47 -0.62 3.55 -0.13 0.08 -0.08 1.29 1.35 8.51 0.37
O5 -0.28 -0.32 1.70 0.02 -0.06 -0.10 -0.72 0.48 1.87 0.12
C6 0.02 -0.37 0.37 0.09 -0.02 -0.07 -5.72 -4.51 0.07 0.21
C7 -0.69 -1.07 -0.64 0.03 -0.03 -0.14 -0.52 0.50 12.67 0.90
C8 -0.16 -0.75 -1.77 -0.04 0.00 0.08 4.87 -3.99 -10.03 0.50
C9 1.11 -0.02 -1.72 -0.06 -0.06 -0.19 0.93 2.22 5.17 0.59
C10 1.05 0.43 -0.06 0.00 -0.07 0.00 1.16 3.16 -2.70 0.11
C11 0.72 1.95 0.17 -0.06 -0.04 0.05 2.14 -0.09 -0.26 0.07
Cl12 -0.61 2.47 -0.85 0.06 -0.06 -0.07 -0.88 0.21 0.02 0.03
H13 -1.51 -1.60 -0.22 0.06 0.08 0.13 -0.71 -0.64 -1.12 0.12
H14 -0.82 -0.32 -2.37 -0.01 -0.17 0.08 -2.89 2.29 -3.09 0.30
H15 0.11 -1.75 -2.45 0.02 -0.09 -0.04 -0.74 1.78 1.19 0.11
H16 1.21 0.96 -2.15 -0.11 0.08 0.05 -0.03 -0.10 -1.08 0.03
H17 2.01 -0.60 -1.70 -0.02 0.02 -0.08 0.38 -0.40 -0.75 -0.02
H18 1.92 0.24 0.48 -0.04 -0.06 -0.02 1.80 -0.22 0.58 0.04
H19 1.59 2.51 -0.27 -0.02 -0.07 -0.02 -0.61 -0.31 0.83 -0.01
H20 0.58 2.23 1.25 -0.02 0.00 0.08 -0.08 -0.40 -1.23 0.05

Sum of the work: 4.82 eV. Energy above the relaxed shape: 4.83 eV